Electron affinities of radicals, calculated (isolated molecules, 298.15 K, ±2 kJ/mol)

radical                            anion                               electron affinity (kJ/mol)
N#Cc1cccc([N]CCN)c1                N#Cc1cccc([N-]CCN)c1                231.9
N#Cc1cccc([N]CCO)c1                N#Cc1cccc([N-]CCO)c1                247.9
N#Cc1cccc(NCC[O])c1                N#Cc1cccc(NCC[O-])c1                270.0
N#Cc1cccc([N]CCc2ccccc2)c1         N#Cc1cccc([N-]CCc2ccccc2)c1         221.6
N#Cc1cccc([N]CF)c1                 N#Cc1cccc([N-]CF)c1                 258.8
N#Cc1cccc([N]C[N+](=O)[O-])c1      N#Cc1cccc([N-]C[N+](=O)[O-])c1      296.6
N#Cc1cccc([N]Cc2ccccc2)c1          N#Cc1cccc([N-]Cc2ccccc2)c1          234.2
[NH]C(=O)CNc1cccc(Br)c1            [NH-]C(=O)CNc1cccc(Br)c1            343.9
NC(=O)[CH]Nc1cccc(Br)c1            NC(=O)[CH-]Nc1cccc(Br)c1            137.6
NC(=O)C[N]c1cccc(Br)c1             NC(=O)C[N-]c1cccc(Br)c1             237.4
[NH]C(=O)CNc1cccc(C(N)=O)c1        [NH-]C(=O)CNc1cccc(C(N)=O)c1        344.3
NC(=O)[CH]Nc1cccc(C(N)=O)c1        NC(=O)[CH-]Nc1cccc(C(N)=O)c1        167.5
NC(=O)C[N]c1cccc(C(N)=O)c1         NC(=O)C[N-]c1cccc(C(N)=O)c1         226.2
[NH]C(=O)c1cccc(NCC(N)=O)c1        [NH-]C(=O)c1cccc(NCC(N)=O)c1        307.8
[NH]C(=O)CNc1cccc(Cc2ccccc2)c1     [NH-]C(=O)CNc1cccc(Cc2ccccc2)c1     323.1
NC(=O)[CH]Nc1cccc(Cc2ccccc2)c1     NC(=O)[CH-]Nc1cccc(Cc2ccccc2)c1     121.5
NC(=O)C[N]c1cccc(Cc2ccccc2)c1      NC(=O)C[N-]c1cccc(Cc2ccccc2)c1      220.6
[NH]C(=O)CNc1cccc(O)c1             [NH-]C(=O)CNc1cccc(O)c1             334.8
NC(=O)[CH]Nc1cccc(O)c1             NC(=O)[CH-]Nc1cccc(O)c1             149.0
NC(=O)C[N]c1cccc(O)c1              NC(=O)C[N-]c1cccc(O)c1              203.8
NC(=O)CNc1cccc([O])c1              NC(=O)CNc1cccc([O-])c1              245.1
[NH]C(=O)CNc1cccc(S)c1             [NH-]C(=O)CNc1cccc(S)c1             338.9
NC(=O)[CH]Nc1cccc(S)c1             NC(=O)[CH-]Nc1cccc(S)c1             153.6
NC(=O)C[N]c1cccc(S)c1              NC(=O)C[N-]c1cccc(S)c1              215.8
NC(=O)CNc1cccc([S])c1              NC(=O)CNc1cccc([S-])c1              245.5
[NH]C(=O)CNc1cccc([N+](=O)[O-])c1  [NH-]C(=O)CNc1cccc([N+](=O)[O-])c1  354.2
NC(=O)[CH]Nc1cccc([N+](=O)[O-])c1  NC(=O)[CH-]Nc1cccc([N+](=O)[O-])c1  161.8
NC(=O)C[N]c1cccc([N+](=O)[O-])c1   NC(=O)C[N-]c1cccc([N+](=O)[O-])c1   264.4